# Computed reaction energies (isolated molecules, 298.15 K, ±0.7 kcal/mol)

| reaction | ΔH (kcal/mol) |
| --- | --- |
| CC#CC(N)Cc1ccncc1 + chlorine (ClCl) = CC#CC(N)(Cl)Cc1ccncc1 + hydrogen chloride (Cl) | -32.4 |
| C#CC1CCC(=O)C(O)C1 + chlorine (ClCl) = C#CC1(Cl)CCC(=O)C(O)C1 + hydrogen chloride (Cl) | -28.1 |
| CP(C)c1ccncc1 + chlorine (ClCl) = CP(CCl)c1ccncc1 + hydrogen chloride (Cl) | -26.7 |
| CSCCc1cccc(C)c1 + methane (C) = CCSC + Cc1cccc(C)c1 | 3.5 |
| CC(=S)OCc1ccccc1 + methane (C) = COC(C)=S + toluene (Cc1ccccc1) | 3.7 |
| O=C1C=CC(=O)C(c2ccco2)=C1 + nitric acid (O[N+](=O)[O-]) = O=C1C=CC(=O)C(c2ccc([N+](=O)[O-])o2)=C1 + water (O) | -24.2 |
| N#Cc1ccc(C2C=CCOO2)cc1 + nitric acid (O[N+](=O)[O-]) = N#Cc1ccc(C2C=CCOO2)c([N+](=O)[O-])c1 + water (O) | -26.0 |
| COC(=O)C(=O)C(=O)C(C)C + methylamine (CN) = CN=C(C(=O)C(=O)OC)C(C)C + water (O) | -1.8 |
| c1n[nH]c2c1CCCN2 + chlorine (ClCl) = ClC1CCNc2[nH]ncc21 + hydrogen chloride (Cl) | -32.1 |
| NC(C(=O)O)C(=O)NCBr + chlorine (ClCl) = NC(Cl)(C(=O)O)C(=O)NCBr + hydrogen chloride (Cl) | -25.6 |
| CC(=O)OC(C=O)C=Cc1ccc(C#N)cc1 + bromine (BrBr) = CC(=O)OC(C=O)C(Br)C(Br)c1ccc(C#N)cc1 | -23.8 |
| ON=C(CCc1ccccc1)C(F)F + chlorine (ClCl) = ON=C(CCc1ccccc1Cl)C(F)F + hydrogen chloride (Cl) | -29.9 |